## Isomers of C12H10N6, calculated (gas phase, 298.15 K, ±3 kJ/mol)

| isomer | enthalpy above the lowest of these (kJ/mol) |
| --- | --- |
| CN(c1cnc2nnccc2c1)c1cnccn1 | 52.2 |
| Cc1nc(/N=C/c2nncc3ccccc23)n[nH]1 | 0.0 |